## Calculated conformers (gas phase, atoms numbered as in the SMILES, hydrogens last, machine-learned potential, ±0.004 eV)

### C[S@](=O)[C@H](Cl)CCc1ccccc1

| conformer | shape | energy above the lowest (eV) |
| --- | --- | --- |
| 1 | C1-S2-C4-Cl5 -71°; S2-C4-C6-C7 -175°; C4-C6-C7-C8 56°; C6-C7-C8-C9 -109° | 0.000 |
| 2 | C1-S2-C4-Cl5 -70°; S2-C4-C6-C7 -76°; C4-C6-C7-C8 -57°; C6-C7-C8-C9 -74° | 0.031 |
| 3 | C1-S2-C4-Cl5 -72°; S2-C4-C6-C7 60°; C4-C6-C7-C8 -179°; C6-C7-C8-C9 -93° | 0.044 |
| 4 | C1-S2-C4-Cl5 -69°; S2-C4-C6-C7 -174°; C4-C6-C7-C8 -180°; C6-C7-C8-C9 -95° | 0.052 |
| 5 | C1-S2-C4-Cl5 -69°; S2-C4-C6-C7 76°; C4-C6-C7-C8 -58°; C6-C7-C8-C9 -64° | 0.070 |

### C[S@](=O)[C@@H](Cl)CCc1ccccc1

| conformer | shape | energy above the lowest (eV) |
| --- | --- | --- |
| 1 | C1-S2-C4-Cl5 -68°; S2-C4-C6-C7 167°; C4-C6-C7-C8 -56°; C6-C7-C8-C9 109° | 0.000 |
| 2 | C1-S2-C4-Cl5 55°; S2-C4-C6-C7 173°; C4-C6-C7-C8 -57°; C6-C7-C8-C9 -72° | 0.014 |
| 3 | C1-S2-C4-Cl5 -70°; S2-C4-C6-C7 163°; C4-C6-C7-C8 180°; C6-C7-C8-C9 -92° | 0.029 |
| 4 | C1-S2-C4-Cl5 -74°; S2-C4-C6-C7 67°; C4-C6-C7-C8 61°; C6-C7-C8-C9 -105° | 0.039 |
| 5 | C1-S2-C4-Cl5 52°; S2-C4-C6-C7 63°; C4-C6-C7-C8 56°; C6-C7-C8-C9 68° | 0.039 |

### C[S@](=O)[C@@H](Cl)CO

| conformer | shape | energy above the lowest (eV) |
| --- | --- | --- |
| 1 | C1-S2-C4-Cl5 -58°; S2-C4-C6-O7 70°; C4-C6-O7-H14 -57°; hydrogen bond O7-H···O3 1.94 Å | 0.000 |
| 2 | C1-S2-C4-Cl5 46°; S2-C4-C6-O7 -71°; C4-C6-O7-H14 50°; hydrogen bond O7-H···O3 1.98 Å | 0.064 |
| 3 | C1-S2-C4-Cl5 -67°; S2-C4-C6-O7 -78°; C4-C6-O7-H14 -62° | 0.075 |
| 4 | C1-S2-C4-Cl5 34°; S2-C4-C6-O7 51°; C4-C6-O7-H14 -86° | 0.083 |
| 5 | C1-S2-C4-Cl5 56°; S2-C4-C6-O7 174°; C4-C6-O7-H14 66° | 0.097 |

### C[S@](=O)[C@@H](Cl)COc1ccccc1

| conformer | shape | energy above the lowest (eV) |
| --- | --- | --- |
| 1 | C1-S2-C4-Cl5 -69°; S2-C4-C6-O7 155°; C4-C6-O7-C8 -76°; C6-O7-C8-C9 -5° | 0.000 |
| 2 | C1-S2-C4-Cl5 54°; S2-C4-C6-O7 66°; C4-C6-O7-C8 -179°; C6-O7-C8-C9 -179° | 0.021 |
| 3 | C1-S2-C4-Cl5 57°; S2-C4-C6-O7 66°; C4-C6-O7-C8 76°; C6-O7-C8-C9 -175° | 0.032 |
| 4 | C1-S2-C4-Cl5 -69°; S2-C4-C6-O7 162°; C4-C6-O7-C8 179°; C6-O7-C8-C9 -174° | 0.034 |
| 5 | C1-S2-C4-Cl5 52°; S2-C4-C6-O7 167°; C4-C6-O7-C8 180°; C6-O7-C8-C9 179° | 0.059 |

### C[S@](=O)[C@@H](Cl)Cc1ccc(N)cc1

| conformer | shape | energy above the lowest (eV) |
| --- | --- | --- |
| 1 | C1-S2-C4-Cl5 -69°; S2-C4-C6-C7 159°; C4-C6-C7-C8 -85°; C9-C10-N11-H22 -27° | 0.000 |
| 2 | C1-S2-C4-Cl5 48°; S2-C4-C6-C7 60°; C4-C6-C7-C8 80°; C9-C10-N11-H22 -157° | 0.009 |
| 3 | C1-S2-C4-Cl5 52°; S2-C4-C6-C7 171°; C4-C6-C7-C8 97°; C9-C10-N11-H22 26° | 0.053 |
| 4 | C1-S2-C4-Cl5 -51°; S2-C4-C6-C7 -66°; C4-C6-C7-C8 100°; C9-C10-N11-H22 26° | 0.062 |